A relaxed molecule, calculated positions (Å). Atoms in the order of the SMILES, hydrogens last

24
C11H9N3O
N 0.31 -3.55 -1.41
C 0.70 -2.96 -0.50
C 1.20 -2.14 0.61
C 2.06 -0.98 0.12
C 1.35 -0.13 -0.91
N 2.18 1.03 -1.42
O 3.22 1.17 -0.83
C 0.05 0.46 -0.42
C -1.16 0.04 -0.95
C -2.36 0.56 -0.48
C -2.34 1.52 0.53
C -3.57 2.07 1.03
N -4.56 2.51 1.43
C -1.12 1.96 1.07
C 0.06 1.43 0.59
H 1.77 -2.78 1.29
H 0.33 -1.77 1.16
H 2.34 -0.37 0.98
H 2.99 -1.36 -0.31
H 1.15 -0.71 -1.82
H -1.18 -0.71 -1.73
H -3.30 0.23 -0.88
H -1.12 2.71 1.84
H 1.00 1.77 1.00

Bonds of each atom but hydrogen, with their lengths:
N1: C2 1.15
C2: N1 1.15, C3 1.47
C3: C2 1.47, C4 1.52, H16 1.09, H17 1.09
C4: C3 1.52, C5 1.51, H18 1.09, H19 1.09
C5: C4 1.51, N6 1.51, C8 1.51, H20 1.10
N6: C5 1.51, O7 1.20
O7: N6 1.20
C8: C5 1.51, C9 1.39, C15 1.40
C9: C8 1.39, C10 1.39, H21 1.08
C10: C9 1.39, C11 1.39, H22 1.07
C11: C10 1.39, C12 1.44, C14 1.40
C12: C11 1.44, N13 1.15
N13: C12 1.15
C14: C11 1.40, C15 1.38, H23 1.07
C15: C8 1.40, C14 1.38, H24 1.08

Double bond: N6=O7
Triple bonds: N1#C2, C12#N13
Aromatic bonds: C8:C9, C8:C15, C9:C10, C10:C11, C11:C14, C14:C15

SMILES: N#CCC[C@H](N=O)c1ccc(C#N)cc1